Calculated positions (Å) and forces (kcal/mol/Å, ±0.2), one bond to hydrogen stretched or pressed. Atoms in the order of the SMILES, hydrogens last

| molecule | bond | relaxed length (Å) | length (Å) | force on H, away from its neighbour (kcal/mol/Å) | energy above the relaxed shape (kcal/mol) |
| --- | --- | --- | --- | --- | --- |
| O[C@H]1C=CCC[C@H]1C1CCC1 | C6–H18 | 1.091 | 1.418 | -100.8 | 22.4 |
| CO/C=C/C=C/C=C/CF | C5–H16 | 1.087 | 1.412 | -106.3 | 23.4 |

## O[C@H]1C=CCC[C@H]1C1CCC1

| atom | x (Å) | y (Å) | z (Å) | Fx (kcal/mol/Å) | Fy (kcal/mol/Å) | Fz (kcal/mol/Å) |
| --- | --- | --- | --- | --- | --- | --- |
| O1 | 1.677 | 1.704 | 0.153 | 0.1 | -0.3 | 0.3 |
| C2 | 0.895 | 0.865 | 1.010 | -0.9 | 3.3 | -0.4 |
| C3 | 0.238 | 1.694 | 2.076 | 1.3 | -0.1 | 0.5 |
| C4 | -1.075 | 1.939 | 2.102 | 1.7 | -0.5 | -0.8 |
| C5 | -2.040 | 1.397 | 1.088 | -4.9 | -3.8 | -4.4 |
| C6 | -1.322 | 0.888 | -0.155 | -49.5 | -43.2 | -43.2 |
| C7 | -0.125 | 0.029 | 0.235 | -6.8 | -4.8 | -4.3 |
| C8 | 0.505 | -0.667 | -0.950 | 0.0 | -0.3 | -0.3 |
| C9 | 1.603 | -1.723 | -0.693 | -0.1 | -0.3 | 0.1 |
| C10 | 1.011 | -2.551 | -1.854 | 0.4 | -0.5 | 0.2 |
| C11 | -0.305 | -1.761 | -1.683 | -0.3 | -0.2 | -0.1 |
| H12 | 1.167 | 2.500 | -0.011 | 0.1 | 0.2 | 0.0 |
| H13 | 1.624 | 0.192 | 1.465 | -0.1 | -0.7 | -0.2 |
| H14 | 0.887 | 2.131 | 2.825 | -0.4 | -0.3 | -0.3 |
| H15 | -1.480 | 2.550 | 2.899 | -0.6 | 0.2 | -0.2 |
| H16 | -2.769 | 2.168 | 0.828 | 0.2 | -0.3 | 0.0 |
| H17 | -2.611 | 0.582 | 1.543 | -0.1 | 0.4 | 0.2 |
| H18 | -2.211 | 0.147 | -0.974 | 63.3 | 53.4 | 57.4 |
| H19 | -0.974 | 1.735 | -0.756 | -4.5 | -3.6 | -4.3 |
| H20 | -0.481 | -0.746 | 0.928 | 0.2 | 0.4 | 0.0 |
| H21 | 0.870 | 0.073 | -1.664 | -0.1 | 0.1 | -0.1 |
| H22 | 1.439 | -2.220 | 0.265 | 0.1 | -0.1 | -0.2 |
| H23 | 2.642 | -1.409 | -0.758 | 0.3 | 0.2 | -0.1 |
| H24 | 1.496 | -2.305 | -2.798 | -0.1 | -0.1 | 0.2 |
| H25 | 0.973 | -3.632 | -1.745 | 0.1 | 0.4 | -0.1 |
| H26 | -0.980 | -2.268 | -0.989 | 0.2 | 0.3 | -0.3 |
| H27 | -0.858 | -1.484 | -2.578 | 0.3 | 0.0 | 0.4 |

## CO/C=C/C=C/C=C/CF

| atom | x (Å) | y (Å) | z (Å) | Fx (kcal/mol/Å) | Fy (kcal/mol/Å) | Fz (kcal/mol/Å) |
| --- | --- | --- | --- | --- | --- | --- |
| C1 | -2.996 | -3.187 | -0.817 | 0.0 | 0.5 | -0.3 |
| O2 | -2.019 | -3.084 | -1.838 | 0.6 | 0.8 | 0.5 |
| C3 | -1.073 | -2.143 | -1.656 | -1.2 | -1.8 | -0.7 |
| C4 | -0.950 | -1.286 | -0.627 | 5.4 | -1.3 | -8.2 |
| C5 | 0.131 | -0.329 | -0.583 | 56.5 | -0.9 | -66.0 |
| C6 | 0.312 | 0.569 | 0.404 | 7.9 | 0.8 | -8.3 |
| C7 | 1.404 | 1.517 | 0.421 | 0.5 | 1.4 | 1.5 |
| C8 | 1.593 | 2.435 | 1.380 | 0.3 | 0.2 | 0.0 |
| C9 | 2.709 | 3.415 | 1.349 | -0.5 | -0.2 | -0.2 |
| F10 | 3.522 | 3.259 | 2.472 | -0.1 | 0.0 | 0.0 |
| H11 | -3.664 | -3.986 | -1.116 | -0.3 | -0.1 | -0.1 |
| H12 | -2.531 | -3.431 | 0.138 | 0.2 | -0.2 | 0.5 |
| H13 | -3.553 | -2.254 | -0.720 | 0.0 | -0.2 | -0.1 |
| H14 | -0.369 | -2.141 | -2.477 | 0.1 | 0.5 | 0.6 |
| H15 | -1.656 | -1.288 | 0.192 | 0.8 | 1.2 | 0.8 |
| H16 | 1.048 | -0.348 | -1.656 | -69.0 | 1.4 | 80.8 |
| H17 | -0.386 | 0.598 | 1.234 | -0.7 | -1.4 | -0.9 |
| H18 | 2.105 | 1.472 | -0.407 | -0.6 | -0.5 | -0.2 |
| H19 | 0.911 | 2.494 | 2.221 | -0.1 | 0.1 | 0.3 |
| H20 | 3.331 | 3.270 | 0.467 | 0.0 | 0.1 | 0.0 |
| H21 | 2.346 | 4.444 | 1.371 | 0.1 | -0.3 | 0.1 |